# Calculated bond strengths of OCCC(O)CC1CC1 (isolated molecules, 298.15 K, from a machine-learned potential, ±0.02 eV)

{"bond": "C-H", "radicals_formed": "OCCC(O)CC1[CH]C1 + hydrogen atom ([H])", "bond_dissociation_enthalpy_ev": 4.720}
{"bond": "O-H", "radicals_formed": "[O]C(CCO)CC1CC1 + hydrogen atom ([H])", "bond_dissociation_enthalpy_ev": 4.612}
{"bond": "O-H", "radicals_formed": "[O]CCC(O)CC1CC1 + hydrogen atom ([H])", "bond_dissociation_enthalpy_ev": 4.587}
{"bond": "C-H", "radicals_formed": "OCCC(O)C[C]1CC1 + hydrogen atom ([H])", "bond_dissociation_enthalpy_ev": 4.571}
{"bond": "C-H", "radicals_formed": "OC[CH]C(O)CC1CC1 + hydrogen atom ([H])", "bond_dissociation_enthalpy_ev": 4.356}
{"bond": "C-C", "radicals_formed": "[CH2]C(O)CCO + [CH]1CC1", "bond_dissociation_enthalpy_ev": 4.321}
{"bond": "C-O", "radicals_formed": "OCC[CH]CC1CC1 + hydroxyl radical ([OH])", "bond_dissociation_enthalpy_ev": 4.225}
{"bond": "C-H", "radicals_formed": "OCCC(O)[CH]C1CC1 + hydrogen atom ([H])", "bond_dissociation_enthalpy_ev": 4.216}
{"bond": "C-O", "radicals_formed": "hydroxyl radical ([OH]) + [CH2]CC(O)CC1CC1", "bond_dissociation_enthalpy_ev": 4.137}
{"bond": "C-H", "radicals_formed": "OCC[C](O)CC1CC1 + hydrogen atom ([H])", "bond_dissociation_enthalpy_ev": 4.045}
{"bond": "C-H", "radicals_formed": "O[CH]CC(O)CC1CC1 + hydrogen atom ([H])", "bond_dissociation_enthalpy_ev": 4.020}
{"bond": "C-C", "radicals_formed": "[CH2]O + [CH2]C(O)CC1CC1", "bond_dissociation_enthalpy_ev": 3.852}
{"bond": "C-C", "radicals_formed": "[CH2]CO + O[CH]CC1CC1", "bond_dissociation_enthalpy_ev": 3.815}
{"bond": "C-C", "radicals_formed": "O[CH]CCO + [CH2]C1CC1", "bond_dissociation_enthalpy_ev": 3.587}